Bonds broken and formed (computed, isolated molecules, 298.15 K, bond dissociation enthalpies in kJ/mol, machine-learned potential, ±3 kJ/mol):

CS(=O)(=O)c1cccc(CCBr)c1 + OO -> CS(=O)(=O)c1cccc(O)c1 + OCCBr: ΔH -223.8 kJ/mol
  broken: C-C in CS(=O)(=O)c1cccc(CCBr)c1 424.8, O-O in OO 209.5
  formed: C-O in CS(=O)(=O)c1cccc(O)c1 468.8, C-O in OCCBr 389.3